## Bonds broken and formed (calculated, isolated molecules, 298.15 K, bond dissociation enthalpies in kcal/mol, machine-learned potential, ±0.6 kcal/mol)

COP(=O)(CC(O)CSC)OC + hydrogen chloride (Cl) → COP(=O)(CC(O)C(Cl)SC)OC + hydrogen ([H][H]): ΔH 15.3 kcal/mol
  broken: C-H in COP(=O)(CC(O)CSC)OC 92.8, Cl-H in hydrogen chloride (Cl) 103.0
  formed: C-Cl in COP(=O)(CC(O)C(Cl)SC)OC 76.4, H-H in hydrogen ([H][H]) 104.1